Calculated conformers (gas phase, atoms numbered as in the SMILES, hydrogens last, from a machine-learned potential, ±0.1 kcal/mol)

CC(=O)OCOc1cccc(C(C)C)c1

{"conformer": "1", "shape": "C1-C2-O4-C5 175°; C2-O4-C5-O6 -127°; O4-C5-O6-C7 75°; C5-O6-C7-C8 -174°; C10-C11-C12-C13 -114°", "energy_above_the_lowest_kcal_per_mol": 0.00}
{"conformer": "2", "shape": "C1-C2-O4-C5 -175°; C2-O4-C5-O6 81°; O4-C5-O6-C7 73°; C5-O6-C7-C8 -9°; C10-C11-C12-C13 119°", "energy_above_the_lowest_kcal_per_mol": 0.38}
{"conformer": "3", "shape": "C1-C2-O4-C5 175°; C2-O4-C5-O6 -81°; O4-C5-O6-C7 -73°; C5-O6-C7-C8 8°; C10-C11-C12-C13 -62°", "energy_above_the_lowest_kcal_per_mol": 0.41}
{"conformer": "4", "shape": "C1-C2-O4-C5 176°; C2-O4-C5-O6 -82°; O4-C5-O6-C7 -74°; C5-O6-C7-C8 -169°; C10-C11-C12-C13 -63°", "energy_above_the_lowest_kcal_per_mol": 0.50}
{"conformer": "5", "shape": "C1-C2-O4-C5 179°; C2-O4-C5-O6 -177°; O4-C5-O6-C7 -78°; C5-O6-C7-C8 10°; C10-C11-C12-C13 63°", "energy_above_the_lowest_kcal_per_mol": 1.33}

O=[N+]([O-])c1nnn(C#CNC/N=N/c2cccnc2)n1

{"conformer": "1", "shape": "O1-N2-C4-N5 -2°; C9-N10-C11-N12 -63°; N10-C11-N12-N13 5°; N12-N13-C14-C15 -156°", "energy_above_the_lowest_kcal_per_mol": 0.00}
{"conformer": "2", "shape": "O1-N2-C4-N5 3°; C9-N10-C11-N12 -69°; N10-C11-N12-N13 119°; N12-N13-C14-C15 179°", "energy_above_the_lowest_kcal_per_mol": 2.42}
{"conformer": "3", "shape": "O1-N2-C4-N5 -2°; C9-N10-C11-N12 -68°; N10-C11-N12-N13 121°; N12-N13-C14-C15 -174°", "energy_above_the_lowest_kcal_per_mol": 2.47}
{"conformer": "4", "shape": "O1-N2-C4-N5 -3°; C9-N10-C11-N12 -71°; N10-C11-N12-N13 -135°; N12-N13-C14-C15 -177°", "energy_above_the_lowest_kcal_per_mol": 2.89}
{"conformer": "5", "shape": "O1-N2-C4-N5 -173°; C9-N10-C11-N12 -71°; N10-C11-N12-N13 -136°; N12-N13-C14-C15 -174°", "energy_above_the_lowest_kcal_per_mol": 2.94}

C=C(C)[C@](O)(CC1CC1)OC

{"conformer": "1", "shape": "C1-C2-C4-O5 7°; C2-C4-O5-H17 -165°; C2-C4-C6-C7 176°; C4-C6-C7-C8 -158°; C2-C4-O10-C11 -62°", "energy_above_the_lowest_kcal_per_mol": 0.00}
{"conformer": "2", "shape": "C1-C2-C4-O5 -150°; C2-C4-O5-H17 -163°; C2-C4-C6-C7 173°; C4-C6-C7-C8 -157°; C2-C4-O10-C11 -69°", "energy_above_the_lowest_kcal_per_mol": 0.66}
{"conformer": "3", "shape": "C1-C2-C4-O5 7°; C2-C4-O5-H17 -176°; C2-C4-C6-C7 60°; C4-C6-C7-C8 -96°; C2-C4-O10-C11 -59°", "energy_above_the_lowest_kcal_per_mol": 1.24}
{"conformer": "4", "shape": "C1-C2-C4-O5 15°; C2-C4-O5-H17 52°; C2-C4-C6-C7 56°; C4-C6-C7-C8 -163°; C2-C4-O10-C11 177°", "energy_above_the_lowest_kcal_per_mol": 2.01}
{"conformer": "5", "shape": "C1-C2-C4-O5 15°; C2-C4-O5-H17 39°; C2-C4-C6-C7 58°; C4-C6-C7-C8 -163°; C2-C4-O10-C11 -68°", "energy_above_the_lowest_kcal_per_mol": 2.21}

COCc1cccnc1

{"conformer": "1", "shape": "C1-O2-C3-C4 -69°; O2-C3-C4-C5 -47°", "energy_above_the_lowest_kcal_per_mol": 0.00}
{"conformer": "2", "shape": "C1-O2-C3-C4 -179°; O2-C3-C4-C5 28°", "energy_above_the_lowest_kcal_per_mol": 0.34}
{"conformer": "3", "shape": "C1-O2-C3-C4 -69°; O2-C3-C4-C5 133°", "energy_above_the_lowest_kcal_per_mol": 0.52}
{"conformer": "4", "shape": "C1-O2-C3-C4 178°; O2-C3-C4-C5 147°", "energy_above_the_lowest_kcal_per_mol": 0.92}

FC(F)(F)[C@H]1OCC[C@H]2CCC[C@H]2O1

{"conformer": "1", "shape": "F1-C2-C5-O6 -63°", "energy_above_the_lowest_kcal_per_mol": 0.00}
{"conformer": "2", "shape": "F1-C2-C5-O6 50°", "energy_above_the_lowest_kcal_per_mol": 0.94}
{"conformer": "3", "shape": "F1-C2-C5-O6 170°", "energy_above_the_lowest_kcal_per_mol": 1.47}

FC(F)(F)[C@H]1OCC[C@H]2CCC[C@@H]2O1

{"conformer": "1", "shape": "F1-C2-C5-O6 -62°", "energy_above_the_lowest_kcal_per_mol": 0.00}
{"conformer": "2", "shape": "F1-C2-C5-O6 -58°", "energy_above_the_lowest_kcal_per_mol": 2.08}
{"conformer": "3", "shape": "F1-C2-C5-O6 -63°", "energy_above_the_lowest_kcal_per_mol": 5.52}
{"conformer": "4", "shape": "F1-C2-C5-O6 157°", "energy_above_the_lowest_kcal_per_mol": 6.32}
{"conformer": "5", "shape": "F1-C2-C5-O6 63°", "energy_above_the_lowest_kcal_per_mol": 7.52}